Bonds broken and formed, computed (gas phase, 298.15 K, bond dissociation enthalpies in kJ/mol, from a machine-learned potential, ±2 kJ/mol):

COS(=O)(=O)OCc1cccs1 + hydrogen, [H][H] → methane, C + O=S(=O)(O)OCc1cccs1: ΔH -94 kJ/mol
  broken: C-O in COS(=O)(=O)OCc1cccs1 373, H-H in hydrogen, [H][H] 435
  formed: C-H in methane, C 438, O-H in O=S(=O)(O)OCc1cccs1 464